Isomers of C9H22N2OSi, computed (gas phase, 298.15 K, from a machine-learned potential, ±0.6 kcal/mol)

isomer: ΔH relative to the lowest isomer listed (kcal/mol)
- CO/C(CN(C)C)=N/C[Si](C)(C)C: 39.8
- C[Si](C)(C)CO[C@@H]1CCNC[C@H]1N: 27.7
- CN(C)CC(=O)N(C)C[Si](C)(C)C: 23.5
- CN(C)CN(C)C(=O)C[Si](C)(C)C: 15.9
- CC(C)[C@@H](N)C(=O)NC[Si](C)(C)C: 0.0